Calculated bond dissociation enthalpies (isolated molecules, 298.15 K, some bonds left out, ±0.4 kcal/mol)

**C#CC=[O+][O-]**

bond: radicals formed; bond dissociation enthalpy (kcal/mol)
- C-H: [C]#CC=[O+][O-] + [H]; 117.2
- C-H: C#C[C]=[O+][O-] + [H]; 108.8

**CC(=O)OC=[O+][O-]**

- C-O: C[C]=O + [O]C=[O+][O-]; 37.4
- C-H: CC(=O)O[C]=[O+][O-] + [H]; 100.4

**CN(C)C=[O+][O-]**

- C-N: [CH3] + C[N]C=[O+][O-]; 53.0
- C-H: [CH2]N(C)C=[O+][O-] + [H]; 95.0
- C-H: CN(C)[C]=[O+][O-] + [H]; 95.2

**COC=[O+][O-]**

- C-O: [CH3] + [O]C=[O+][O-]; 31.4
- C-H: [CH2]OC=[O+][O-] + [H]; 100.1
- C-H: CO[C]=[O+][O-] + [H]; 96.2

**COCC=[O+][O-]**

- C-O: [CH3] + [O]CC=[O+][O-]; 85.4
- C-O: C[O] + [CH2]C=[O+][O-]; 50.4
- C-H: [CH2]OCC=[O+][O-] + [H]; 97.3
- C-H: CO[CH]C=[O+][O-] + [H]; 65.8

**CP(C)C=[O+][O-]**

- C-P: [CH3] + C[P]C=[O+][O-]; 60.9
- C-H: [CH2]P(C)C=[O+][O-] + [H]; 97.6

**CS(=O)(=O)C=[O+][O-]**

- C-S: [CH3] + O=[S](=O)C=[O+][O-]; 69.9
- C-H: [CH2]S(=O)(=O)C=[O+][O-] + [H]; 102.5